**Computed isomers of C7H14O (gas phase, 298.15 K, from a machine-learned potential, ±0.008 eV)**

isomer: ΔH relative to the lowest isomer listed (eV)
CO[C@H]1C[C@@H](C)[C@H]1C: 0.088
CO[C@H]1C[C@H](C)[C@H]1C: 0.083
CO[C@H]1C[C@H](C)[C@@H]1C: 0.065
CO[C@H]1C[C@@H](C)[C@@H]1C: 0.000